**Tautomeric equilibria (calculated, gas phase, 298.15 K, ±0.7 kcal/mol)**

| tautomer A | tautomer B | ΔH (A to B) (kcal/mol) | ΔG (A to B) (kcal/mol) |
| --- | --- | --- | --- |
| CN(C)c1cccc(NC(=O)CC(=O)O)c1 | CN(C)c1cccc(NC(=O)C=C(O)O)c1 | 10.0 | 11.1 |
| CN(C)c1cccc(NC(=O)CC(=O)O)c1 | CN(C)c1cccc(N=C(O)C=C(O)O)c1 | 20.4 | 21.5 |
| CN(C)c1cccc(NC(=O)CC(=O)O)c1 | CN(C)c1cccc(NC(O)=CC(=O)O)c1 | 7.5 | 8.5 |
| CN(C)c1cccc(NC(=O)CC(=O)O)c1 | CN(C)c1cccc(N=C(O)CC(=O)O)c1 | 11.3 | 11.5 |